A molecule relaxed and distorted, calculated positions (Å). Atoms in the order of the SMILES, hydrogens last

**O/C=C\[C@@H]1C[C@H]1Cl**

1.786 eV higher:
atom,x (Å),y (Å),z (Å)
O1,-2.293,-0.653,0.193
C2,-1.816,0.196,1.002
C3,-0.572,0.314,1.103
C4,0.590,-0.252,0.256
C5,1.687,0.464,-0.485
C6,0.563,-0.149,-1.175
Cl7,0.888,-1.608,-2.281
H8,-1.533,-1.114,-0.319
H9,-2.553,0.791,1.484
H10,-0.094,1.284,1.756
H11,0.940,-1.156,0.773
H12,1.696,1.632,-0.384
H13,2.669,0.008,-0.556
H14,-0.233,0.442,-1.667

Relaxed:
atom,x (Å),y (Å),z (Å)
O1,-2.283,-0.713,0.155
C2,-1.736,0.212,0.984
C3,-0.431,0.470,1.107
C4,0.596,-0.259,0.322
C5,1.650,0.496,-0.452
C6,0.544,-0.188,-1.181
Cl7,0.895,-1.634,-2.113
H8,-1.575,-1.168,-0.312
H9,-2.493,0.737,1.547
H10,-0.124,1.223,1.817
H11,0.929,-1.214,0.709
H12,1.623,1.575,-0.422
H13,2.629,0.049,-0.518
H14,-0.225,0.412,-1.641